# Computed conformers (isolated molecules, atoms numbered as in the SMILES, hydrogens last, from a machine-learned potential, ±0.4 kJ/mol)

## CCOc1nc2nsnc2c(N)c1C(=O)Nc1nnon1

conformer	shape	relative energy (kJ/mol)
1	C1-C2-O3-C4 -180°; C2-O3-C4-N5 2°; C10-C11-N12-H27 -180°; C11-C13-C14-O15 1°; C13-C14-N16-C17 179°; hydrogen bond N12-H···O15 1.85 Å	0.00
2	C1-C2-O3-C4 -82°; C2-O3-C4-N5 0°; C10-C11-N12-H27 -180°; C11-C13-C14-O15 1°; C13-C14-N16-C17 179°; hydrogen bond N12-H···O15 1.84 Å	2.48
3	C1-C2-O3-C4 179°; C2-O3-C4-N5 -1°; C10-C11-N12-H27 179°; C11-C13-C14-O15 5°; C13-C14-N16-C17 -178°; hydrogen bond N12-H···O15 1.85 Å	6.10
4	C1-C2-O3-C4 -82°; C2-O3-C4-N5 -1°; C10-C11-N12-H27 -178°; C11-C13-C14-O15 -6°; C13-C14-N16-C17 179°; hydrogen bond N12-H···O15 1.85 Å	8.45

## NN(C(F)F)[C@H](Nc1ccsn1)[C@H]1C[C@H]1CO

conformer	shape	relative energy (kJ/mol)
1	H18-N1-N2-C3 -106°; N1-N2-C3-F4 174°; N1-N2-C6-N7 -84°; N2-C6-N7-C8 94°; C6-N7-C8-C9 162°; hydrogen bond N1-H···N12 2.14 Å	0.00
2	H18-N1-N2-C3 145°; N1-N2-C3-F4 -153°; N1-N2-C6-N7 -56°; N2-C6-N7-C8 147°; C6-N7-C8-C9 164°	3.14
3	H18-N1-N2-C3 93°; N1-N2-C3-F4 -78°; N1-N2-C6-N7 -54°; N2-C6-N7-C8 109°; C6-N7-C8-C9 158°	13.96
4	H18-N1-N2-C3 -56°; N1-N2-C3-F4 62°; N1-N2-C6-N7 -60°; N2-C6-N7-C8 127°; C6-N7-C8-C9 -45°	20.26
5	H18-N1-N2-C3 37°; N1-N2-C3-F4 65°; N1-N2-C6-N7 -167°; N2-C6-N7-C8 90°; C6-N7-C8-C9 -29°	24.97

## NN(C(F)F)[C@H](Nc1ccsn1)[C@H]1C[C@@H]1CO

conformer	shape	relative energy (kJ/mol)
1	H18-N1-N2-C3 -44°; N1-N2-C3-F4 -58°; N1-N2-C6-N7 175°; N2-C6-N7-C8 134°; C6-N7-C8-C9 -45°	0.00
2	H18-N1-N2-C3 -74°; N1-N2-C3-F4 -51°; N1-N2-C6-N7 -168°; N2-C6-N7-C8 81°; C6-N7-C8-C9 -31°	7.46
3	H18-N1-N2-C3 145°; N1-N2-C3-F4 -58°; N1-N2-C6-N7 -56°; N2-C6-N7-C8 146°; C6-N7-C8-C9 168°	14.10
4	H18-N1-N2-C3 147°; N1-N2-C3-F4 -156°; N1-N2-C6-N7 -55°; N2-C6-N7-C8 99°; C6-N7-C8-C9 44°	14.88
5	H18-N1-N2-C3 -35°; N1-N2-C3-F4 -66°; N1-N2-C6-N7 63°; N2-C6-N7-C8 162°; C6-N7-C8-C9 -49°	18.04

## NN(C(F)F)[C@H](Nc1ccsn1)[C@@H]1C[C@H]1CO

conformer	shape	relative energy (kJ/mol)
1	H18-N1-N2-C3 -86°; N1-N2-C3-F4 69°; N1-N2-C6-N7 59°; N2-C6-N7-C8 83°; C6-N7-C8-C9 -165°	0.00
2	H18-N1-N2-C3 -88°; N1-N2-C3-F4 71°; N1-N2-C6-N7 60°; N2-C6-N7-C8 85°; C6-N7-C8-C9 -28°	8.82
3	H18-N1-N2-C3 -82°; N1-N2-C3-F4 67°; N1-N2-C6-N7 54°; N2-C6-N7-C8 143°; C6-N7-C8-C9 165°	10.91
4	H18-N1-N2-C3 47°; N1-N2-C3-F4 172°; N1-N2-C6-N7 50°; N2-C6-N7-C8 104°; C6-N7-C8-C9 160°	14.14
5	H18-N1-N2-C3 78°; N1-N2-C3-F4 57°; N1-N2-C6-N7 177°; N2-C6-N7-C8 151°; C6-N7-C8-C9 -51°	16.55

## CN[C@H](c1nnncc1C(N)=O)[C@H](Cc1ccccc1)C(N)=O

conformer	shape	relative energy (kJ/mol)
1	C1-N2-C3-C4 -69°; N2-C3-C4-N5 110°; C8-C9-C10-N11 -129°; C9-C10-N11-H30 -176°; N2-C3-C13-C14 -66°; hydrogen bond N11-H···N2 1.99 Å	0.00
2	C1-N2-C3-C4 69°; N2-C3-C4-N5 -102°; C8-C9-C10-N11 147°; C9-C10-N11-H30 -1°; N2-C3-C13-C14 -52°; hydrogen bond N11-H···N2 1.95 Å	1.03
3	C1-N2-C3-C4 80°; N2-C3-C4-N5 -79°; C8-C9-C10-N11 -134°; C9-C10-N11-H30 175°; N2-C3-C13-C14 -60°; hydrogen bond N11-H···O23 1.92 Å	1.62
4	C1-N2-C3-C4 57°; N2-C3-C4-N5 -88°; C8-C9-C10-N11 -54°; C9-C10-N11-H30 -173°; N2-C3-C13-C14 -58°	3.07
5	C1-N2-C3-C4 -160°; N2-C3-C4-N5 -76°; C8-C9-C10-N11 -52°; C9-C10-N11-H30 -28°; N2-C3-C13-C14 158°; hydrogen bond N22-H···N5 2.01 Å	12.51

## CN[C@H](c1nnncc1C(N)=O)[C@@H](Cc1ccccc1)C(N)=O

conformer	shape	relative energy (kJ/mol)
1	C1-N2-C3-C4 60°; N2-C3-C4-N5 -89°; C8-C9-C10-N11 -66°; C9-C10-N11-H30 -173°; N2-C3-C13-C14 170°; hydrogen bond N22-H···N2 1.93 Å	0.00
2	C1-N2-C3-C4 -71°; N2-C3-C4-N5 167°; C8-C9-C10-N11 114°; C9-C10-N11-H30 -178°; N2-C3-C13-C14 -48°; hydrogen bond N11-H···O23 1.85 Å	6.18
3	C1-N2-C3-C4 -67°; N2-C3-C4-N5 -62°; C8-C9-C10-N11 152°; C9-C10-N11-H30 -175°; N2-C3-C13-C14 172°; hydrogen bond N22-H···N2 1.96 Å	18.63
4	C1-N2-C3-C4 -59°; N2-C3-C4-N5 -35°; C8-C9-C10-N11 42°; C9-C10-N11-H30 15°; N2-C3-C13-C14 -57°; hydrogen bond N2-H···O23 2.25 Å	19.24
5	C1-N2-C3-C4 -162°; N2-C3-C4-N5 -70°; C8-C9-C10-N11 -51°; C9-C10-N11-H30 -26°; N2-C3-C13-C14 -106°; hydrogen bond N22-H···N5 2.11 Å	20.46